**Bonds broken and formed, computed (gas phase, 298.15 K, bond dissociation enthalpies in kJ/mol, ±2 kJ/mol)**

N#CC(Br)CC1CC1 + hydrogen sulfide, S → SC(Br)CC1CC1 + hydrogen cyanide, C#N
Broken: C-C in N#CC(Br)CC1CC1 480.7, S-H in hydrogen sulfide, S 380.5
Formed: C-S in SC(Br)CC1CC1 302.7, C-H in hydrogen cyanide, C#N 528.3
ΔH = 861.2 - 831.0 = 30.2 kJ/mol

CS(=O)(=O)OCCCl + water, O → CS(=O)(=O)OCC(O)Cl + hydrogen, [H][H]
Broken: C-H in CS(=O)(=O)OCCCl 409.3, O-H in water, O 496.4
Formed: C-O in CS(=O)(=O)OCC(O)Cl 409.1, H-H in hydrogen, [H][H] 435.4
ΔH = 905.7 - 844.5 = 61.2 kJ/mol

CC(C)(C)C1CN=NN1 + water, O → OC1CN=NN1 + isobutane, CC(C)C
Broken: C-C in CC(C)(C)C1CN=NN1 329.4, O-H in water, O 496.4
Formed: C-O in OC1CN=NN1 384.4, C-H in isobutane, CC(C)C 404.9
ΔH = 825.8 - 789.3 = 36.5 kJ/mol

C=Cc1cccnc1N + hydrogen chloride, Cl → C=Cc1cccnc1Cl + ammonia, N
Broken: C-N in C=Cc1cccnc1N 434.5, Cl-H in hydrogen chloride, Cl 431.1
Formed: C-Cl in C=Cc1cccnc1Cl 381.9, N-H in ammonia, N 448.6
ΔH = 865.6 - 830.5 = 35.1 kJ/mol